# Reaction enthalpies from bond strengths (calculated, isolated molecules, 298.15 K, bond dissociation enthalpies in kcal/mol, ±0.5 kcal/mol)

COCC=NCC=O + N (ammonia) → CON + CC=NCC=O; broken O-C in COCC=NCC=O 72.7, N-H in N (ammonia) 107.2; formed O-N in CON 55.3, C-H in CC=NCC=O 91.1; ΔH 179.9 - 146.4 = 33.5 kcal/mol

COCC=NCCN + Cl (hydrogen chloride) → COCC=NCCl + CN (methylamine); broken C-C in COCC=NCCN 72.2, Cl-H in Cl (hydrogen chloride) 103.0; formed C-Cl in COCC=NCCl 71.4, C-H in CN (methylamine) 92.7; ΔH 175.2 - 164.1 = 11.1 kcal/mol